## Conformers, computed (isolated molecules, atoms numbered as in the SMILES, hydrogens last, from a machine-learned potential, ±0.4 kJ/mol)

### C=C(C)COC(=O)/C=C/P(C)C

conformer	shape	energy above the lowest (kJ/mol)
1	C1-C2-C4-O5 122°; C2-C4-O5-C6 176°; C4-O5-C6-O7 0°; O5-C6-C8-C9 180°; C8-C9-P10-C11 -131°	0.0
2	C1-C2-C4-O5 1°; C2-C4-O5-C6 -179°; C4-O5-C6-O7 0°; O5-C6-C8-C9 -179°; C8-C9-P10-C11 -128°	1.0
3	C1-C2-C4-O5 -123°; C2-C4-O5-C6 -176°; C4-O5-C6-O7 1°; O5-C6-C8-C9 0°; C8-C9-P10-C11 -132°	2.3
4	C1-C2-C4-O5 122°; C2-C4-O5-C6 99°; C4-O5-C6-O7 0°; O5-C6-C8-C9 177°; C8-C9-P10-C11 -176°	3.6

### C=C(C)COC(=O)/C=C\P(C)C

conformer	shape	energy above the lowest (kJ/mol)
1	C1-C2-C4-O5 -123°; C2-C4-O5-C6 -170°; C4-O5-C6-O7 0°; O5-C6-C8-C9 -171°; C8-C9-P10-C11 -175°	0.0
2	C1-C2-C4-O5 5°; C2-C4-O5-C6 87°; C4-O5-C6-O7 2°; O5-C6-C8-C9 -176°; C8-C9-P10-C11 -172°	0.2
3	C1-C2-C4-O5 118°; C2-C4-O5-C6 -88°; C4-O5-C6-O7 -3°; O5-C6-C8-C9 174°; C8-C9-P10-C11 73°	0.8
4	C1-C2-C4-O5 -1°; C2-C4-O5-C6 179°; C4-O5-C6-O7 0°; O5-C6-C8-C9 -175°; C8-C9-P10-C11 -72°	0.9
5	C1-C2-C4-O5 -117°; C2-C4-O5-C6 88°; C4-O5-C6-O7 3°; O5-C6-C8-C9 175°; C8-C9-P10-C11 173°	1.3

### C#CCNC(=O)CCF

conformer	shape	energy above the lowest (kJ/mol)
1	C2-C3-N4-C5 -176°; C3-N4-C5-O6 4°; N4-C5-C7-C8 124°; C5-C7-C8-F9 -68°	0.0
2	C2-C3-N4-C5 173°; C3-N4-C5-O6 -3°; N4-C5-C7-C8 -129°; C5-C7-C8-F9 69°	0.1
3	C2-C3-N4-C5 163°; C3-N4-C5-O6 0°; N4-C5-C7-C8 -46°; C5-C7-C8-F9 70°	0.2
4	C2-C3-N4-C5 -110°; C3-N4-C5-O6 -5°; N4-C5-C7-C8 -47°; C5-C7-C8-F9 72°	0.4
5	C2-C3-N4-C5 -122°; C3-N4-C5-O6 -5°; N4-C5-C7-C8 -177°; C5-C7-C8-F9 179°	3.6

### CC(=O)OCNC(=O)c1cccc(N)c1

conformer	shape	energy above the lowest (kJ/mol)
1	C1-C2-O4-C5 179°; C2-O4-C5-N6 -68°; O4-C5-N6-C7 -86°; C5-N6-C7-O8 -7°; N6-C7-C9-C10 20°	0.0
2	C1-C2-O4-C5 179°; C2-O4-C5-N6 -67°; O4-C5-N6-C7 -93°; C5-N6-C7-O8 -8°; N6-C7-C9-C10 -24°	0.1
3	C1-C2-O4-C5 -180°; C2-O4-C5-N6 68°; O4-C5-N6-C7 87°; C5-N6-C7-O8 7°; N6-C7-C9-C10 160°	2.6
4	C1-C2-O4-C5 -178°; C2-O4-C5-N6 177°; O4-C5-N6-C7 -83°; C5-N6-C7-O8 -6°; N6-C7-C9-C10 21°	11.5
5	C1-C2-O4-C5 178°; C2-O4-C5-N6 -176°; O4-C5-N6-C7 82°; C5-N6-C7-O8 7°; N6-C7-C9-C10 156°	14.3

### C#C[C@H]1[C@H](C(=O)O)CC[C@@H]1NO

conformer	shape	energy above the lowest (kJ/mol)
1	C3-C4-C5-O6 -151°; C4-C5-O7-H16 173°; C9-C10-N11-O12 177°; C10-N11-O12-H23 110°	0.0
2	C3-C4-C5-O6 -22°; C4-C5-O7-H16 177°; C9-C10-N11-O12 -175°; C10-N11-O12-H23 -124°; hydrogen bond N11-H···O6 2.20 Å	0.9
3	C3-C4-C5-O6 -21°; C4-C5-O7-H16 177°; C9-C10-N11-O12 77°; C10-N11-O12-H23 -126°	5.3
4	C3-C4-C5-O6 13°; C4-C5-O7-H16 -178°; C9-C10-N11-O12 77°; C10-N11-O12-H23 -129°	6.0
5	C3-C4-C5-O6 -71°; C4-C5-O7-H16 -178°; C9-C10-N11-O12 54°; C10-N11-O12-H23 123°; hydrogen bond N11-H···O6 2.26 Å	7.2

### C#C[C@H]1[C@H](NO)CC[C@H]1C(=O)O

conformer	shape	energy above the lowest (kJ/mol)
1	C3-C4-N5-O6 -50°; C4-N5-O6-H17 -127°; C8-C9-C10-O11 42°; C9-C10-O12-H23 -178°	0.0
2	C3-C4-N5-O6 174°; C4-N5-O6-H17 126°; C8-C9-C10-O11 0°; C9-C10-O12-H23 -179°	2.5
3	C3-C4-N5-O6 -72°; C4-N5-O6-H17 130°; C8-C9-C10-O11 58°; C9-C10-O12-H23 180°	3.3
4	C3-C4-N5-O6 52°; C4-N5-O6-H17 122°; C8-C9-C10-O11 3°; C9-C10-O12-H23 -178°	3.6
5	C3-C4-N5-O6 173°; C4-N5-O6-H17 129°; C8-C9-C10-O11 157°; C9-C10-O12-H23 -178°	7.1